## Geometry and vibrations, computed (gas phase, Å, at the energy minimum)

### CCC[C@H](N)CCSC, C7H17NS

Vibrational wavenumbers, cm⁻¹: 39, 64, 87, 104, 130, 177, 184, 219, 248, 289, 315, 353, 360, 419, 467, 545, 667, 746, 749, 813, 855, 889, 908, 925, 972, 984, 994, 1034, 1060, 1073, 1113, 1124, 1160, 1208, 1243, 1263, 1289, 1304, 1330, 1338, 1351, 1360, 1397, 1402, 1417, 1437, 1465, 1472, 1478, 1484, 1500, 1501, 1508, 1515, 1660, 2929, 3014, 3023, 3026, 3035, 3038, 3041, 3053, 3072, 3077, 3093, 3109, 3115, 3130, 3146, 3483, 3572
Zero-point energy: 148.6 kcal/mol
Entropy at 298.15 K (vibrations below 60 cm^-1 counted as 60): 453.6 J/(mol K)
Rotational constants (GHz): 3.513, 0.505, 0.486

26
C7H17NS
C 1.7033 -1.7392 3.0911
C 0.5459 -1.0618 2.3705
C 0.9720 -0.4830 1.0282
C -0.1154 0.3022 0.3049
N -1.2367 -0.5910 0.0054
C 0.4406 0.8869 -0.9902
C -0.3311 2.0547 -1.5968
S -2.0257 1.7431 -2.1532
C -1.7212 0.4505 -3.3693
H 2.5179 -1.0354 3.2642
H 1.3954 -2.1399 4.0557
H 2.0982 -2.5631 2.4965
H -0.2555 -1.7895 2.2285
H 0.1402 -0.2614 2.9955
H 1.8263 0.1806 1.1905
H 1.3097 -1.2903 0.3716
H -0.4148 1.1393 0.9560
H -1.9843 -0.0596 -0.4262
H -1.6114 -0.9763 0.8624
H 0.5414 0.0765 -1.7152
H 1.4501 1.2584 -0.7924
H -0.4304 2.8578 -0.8646
H 0.2246 2.4574 -2.4452
H -1.3961 -0.4698 -2.8897
H -0.9800 0.7797 -4.0957
H -2.6631 0.2734 -3.8826

### CCC[C@H](S)CN(C)C, C7H17NS

Vibrational wavenumbers, cm⁻¹: 40, 61, 81, 107, 140, 214, 242, 253, 261, 281, 291, 305, 343, 403, 446, 487, 578, 672, 749, 852, 878, 883, 902, 982, 1005, 1055, 1067, 1077, 1098, 1122, 1132, 1162, 1187, 1220, 1260, 1281, 1309, 1319, 1327, 1343, 1357, 1411, 1417, 1423, 1445, 1468, 1487, 1490, 1495, 1502, 1505, 1508, 1511, 1518, 1518, 2680, 2899, 2940, 2945, 3014, 3033, 3041, 3055, 3065, 3079, 3083, 3088, 3090, 3110, 3116, 3127, 3132
Zero-point energy: 147.2 kcal/mol
Entropy at 298.15 K (vibrations below 60 cm^-1 counted as 60): 452.1 J/(mol K)
Rotational constants (GHz): 1.983, 0.699, 0.607

26
C7H17NS
C 0.6957 2.3545 2.9346
C 0.7291 1.6660 1.5773
C 0.5290 0.1615 1.7123
C 0.6107 -0.6488 0.4183
S 2.3099 -0.5849 -0.2402
C -0.3937 -0.1771 -0.6226
N -0.4001 -0.9834 -1.8327
C -1.1685 -0.3173 -2.8693
C -0.9329 -2.3140 -1.5978
H 1.4805 1.9689 3.5859
H 0.8407 3.4293 2.8367
H -0.2600 2.1897 3.4334
H 1.6801 1.8652 1.0818
H -0.0501 2.0900 0.9411
H -0.4514 -0.0302 2.1598
H 1.2682 -0.2349 2.4135
H 0.4024 -1.6870 0.6759
H 1.9591 -0.9948 -1.4671
H -1.3951 -0.1606 -0.1536
H -0.1471 0.8445 -0.9121
H -0.7373 0.6612 -3.0727
H -2.2233 -0.1802 -2.5842
H -1.1365 -0.9064 -3.7840
H -0.3037 -2.8621 -0.9003
H -0.9476 -2.8640 -2.5370
H -1.9583 -2.2850 -1.1969

### CN(C)[C@H](CBr)CCC(F)(F)F, C7H13BrF3N

Vibrational wavenumbers, cm⁻¹: 19, 38, 58, 72, 105, 125, 160, 196, 234, 243, 258, 310, 342, 365, 402, 459, 466, 523, 544, 573, 666, 703, 759, 830, 854, 860, 982, 1029, 1054, 1072, 1082, 1110, 1120, 1130, 1165, 1188, 1197, 1236, 1261, 1283, 1290, 1314, 1332, 1349, 1385, 1402, 1434, 1447, 1473, 1482, 1489, 1492, 1505, 1511, 1517, 1528, 2954, 2961, 3041, 3058, 3073, 3075, 3082, 3097, 3106, 3122, 3129, 3137, 3164
Zero-point energy: 127.3 kcal/mol
Entropy at 298.15 K (vibrations below 60 cm^-1 counted as 60): 499.8 J/(mol K)
Rotational constants (GHz): 0.768, 0.331, 0.254

25
C7H13BrF3N
C -0.6542 0.4723 2.4792
N -0.6995 0.1506 1.0648
C -1.9579 0.5831 0.4802
C 0.4946 0.5891 0.3426
C 0.5382 2.1040 0.1471
Br 2.3172 2.7127 -0.3532
C 0.6367 -0.1403 -0.9888
C 0.6656 -1.6485 -0.8022
C 0.8054 -2.3842 -2.1021
F 1.9341 -2.0623 -2.7492
F 0.8251 -3.7102 -1.9161
F -0.2108 -2.1210 -2.9384
H 0.2804 0.1141 2.9071
H -0.7436 1.5479 2.6906
H -1.4774 -0.0314 2.9844
H -1.9996 0.3213 -0.5751
H -2.1354 1.6634 0.5783
H -2.7736 0.0672 0.9842
H 1.3440 0.3123 0.9724
H -0.1223 2.4346 -0.6494
H 0.3011 2.6363 1.0626
H 1.5560 0.1939 -1.4687
H -0.1831 0.1355 -1.6544
H -0.2466 -1.9961 -0.3219
H 1.5059 -1.9446 -0.1739